Conformers (computed, isolated molecules, atoms numbered as in the SMILES, hydrogens last, from a machine-learned potential, ±0.004 eV):

**CP(C)[C@H]1NC[C@H]2CCC[C@@H]21**

| conformer | shape | energy above the lowest (eV) |
| --- | --- | --- |
| 1 | C1-P2-C4-N5 -48° | 0.000 |
| 2 | C1-P2-C4-N5 72° | 0.009 |
| 3 | C1-P2-C4-N5 -176° | 0.048 |
| 4 | C1-P2-C4-N5 -85° | 0.086 |

**CP(C)[C@H]1NC[C@@H]2CCC[C@@H]21**

| conformer | shape | energy above the lowest (eV) |
| --- | --- | --- |
| 1 | C1-P2-C4-N5 175° | 0.000 |
| 2 | C1-P2-C4-N5 54° | 0.041 |
| 3 | C1-P2-C4-N5 175° | 0.069 |
| 4 | C1-P2-C4-N5 -69° | 0.115 |
| 5 | C1-P2-C4-N5 55° | 0.121 |

**CP(C)[C@H]1NCC[C@]1(SCc1nnn[nH]1)B(O)O**

| conformer | shape | energy above the lowest (eV) |
| --- | --- | --- |
| 1 | C1-P2-C4-N5 50°; C7-C8-S9-C10 -156°; C8-S9-C10-C11 -57°; S9-C10-C11-N12 -92°; C7-C8-B16-O17 91°; hydrogen bond O18-H···N5 1.84 Å | 0.000 |
| 2 | C1-P2-C4-N5 164°; C7-C8-S9-C10 -83°; C8-S9-C10-C11 66°; S9-C10-C11-N12 -102°; C7-C8-B16-O17 -137°; hydrogen bond O18-H···N12 1.90 Å | 0.041 |
| 3 | C1-P2-C4-N5 72°; C7-C8-S9-C10 47°; C8-S9-C10-C11 88°; S9-C10-C11-N12 -121°; C7-C8-B16-O17 -83°; hydrogen bond N5-H···N12 2.21 Å | 0.054 |
| 4 | C1-P2-C4-N5 155°; C7-C8-S9-C10 -163°; C8-S9-C10-C11 81°; S9-C10-C11-N12 -134°; C7-C8-B16-O17 -141° | 0.183 |
| 5 | C1-P2-C4-N5 71°; C7-C8-S9-C10 51°; C8-S9-C10-C11 90°; S9-C10-C11-N12 -123°; C7-C8-B16-O17 -59°; hydrogen bond N5-H···N12 2.21 Å | 0.249 |